Computed bond dissociation enthalpy by substituent (gas phase, 298.15 K, from a machine-learned potential, ±0.6 kcal/mol):

substituent: molecule; product; bond dissociation enthalpy (kcal/mol)
carbamoyl: NC(=O)C(N)NC(=O)c1ccccc1; N[CH]C(N)=O + [NH]C(=O)c1ccccc1; 84.3
aminomethyl: NCC(N)NC(=O)c1ccccc1; N[CH]CN + [NH]C(=O)c1ccccc1; 92.4
hydroxy: NC(O)NC(=O)c1ccccc1; N[CH]O + [NH]C(=O)c1ccccc1; 98.5
H: NCNC(=O)c1ccccc1; [CH2]N + [NH]C(=O)c1ccccc1; 91.0
phenyl: NC(NC(=O)c1ccccc1)c1ccccc1; N[CH]c1ccccc1 + [NH]C(=O)c1ccccc1; 79.9
mercapto: NC(S)NC(=O)c1ccccc1; N[CH]S + [NH]C(=O)c1ccccc1; 87.2
methoxy: COC(N)NC(=O)c1ccccc1; CO[CH]N + [NH]C(=O)c1ccccc1; 95.4
benzyl: NC(Cc1ccccc1)NC(=O)c1ccccc1; N[CH]Cc1ccccc1 + [NH]C(=O)c1ccccc1; 92.6
tert-butyl: CC(C)(C)C(N)NC(=O)c1ccccc1; CC(C)(C)[CH]N + [NH]C(=O)c1ccccc1; 91.7
amino: NC(N)NC(=O)c1ccccc1; N[CH]N + [NH]C(=O)c1ccccc1; 94.0
cyano: N#CC(N)NC(=O)c1ccccc1; N#C[CH]N + [NH]C(=O)c1ccccc1; 78.7
isopropyl: CC(C)C(N)NC(=O)c1ccccc1; CC(C)[CH]N + [NH]C(=O)c1ccccc1; 92.0
methylsulfonyl: CS(=O)(=O)C(N)NC(=O)c1ccccc1; CS(=O)(=O)[CH]N + [NH]C(=O)c1ccccc1; 87.7
methylthio: CSC(N)NC(=O)c1ccccc1; CS[CH]N + [NH]C(=O)c1ccccc1; 87.3
methoxycarbonyl: COC(=O)C(N)NC(=O)c1ccccc1; COC(=O)[CH]N + [NH]C(=O)c1ccccc1; 77.8
hydroxymethyl: NC(CO)NC(=O)c1ccccc1; N[CH]CO + [NH]C(=O)c1ccccc1; 92.8
nitro: NC(NC(=O)c1ccccc1)[N+](=O)[O-]; N[CH][N+](=O)[O-] + [NH]C(=O)c1ccccc1; 80.6
fluoro: NC(F)NC(=O)c1ccccc1; N[CH]F + [NH]C(=O)c1ccccc1; 97.6
chloro: NC(Cl)NC(=O)c1ccccc1; N[CH]Cl + [NH]C(=O)c1ccccc1; 91.6
acetoxy: CC(=O)OC(N)NC(=O)c1ccccc1; CC(=O)O[CH]N + [NH]C(=O)c1ccccc1; 95.5

bromo: N#Cc1nc2ccc(Br)cc2[nH]1; N#Cc1nc2c[c]c(Br)cc2[nH]1 + [H]; 114.6
ethynyl: C#Cc1ccc2nc(C#N)[nH]c2c1; C#Cc1[c]cc2nc(C#N)[nH]c2c1 + [H]; 114.6
acetyl: CC(=O)c1ccc2nc(C#N)[nH]c2c1; CC(=O)c1[c]cc2nc(C#N)[nH]c2c1 + [H]; 112.5
methyl: Cc1ccc2nc(C#N)[nH]c2c1; Cc1[c]cc2nc(C#N)[nH]c2c1 + [H]; 113.2
benzyl: N#Cc1nc2ccc(Cc3ccccc3)cc2[nH]1; N#Cc1nc2c[c]c(Cc3ccccc3)cc2[nH]1 + [H]; 113.1
hydroxymethyl: N#Cc1nc2ccc(CO)cc2[nH]1; N#Cc1nc2c[c]c(CO)cc2[nH]1 + [H]; 113.3
cyclopropyl: N#Cc1nc2ccc(C3CC3)cc2[nH]1; N#Cc1nc2c[c]c(C3CC3)cc2[nH]1 + [H]; 112.6
methylthio: CSc1ccc2nc(C#N)[nH]c2c1; CSc1[c]cc2nc(C#N)[nH]c2c1 + [H]; 112.2
trifluoromethyl: N#Cc1nc2ccc(C(F)(F)F)cc2[nH]1; N#Cc1nc2c[c]c(C(F)(F)F)cc2[nH]1 + [H]; 114.8
phenyl: N#Cc1nc2ccc(-c3ccccc3)cc2[nH]1; N#Cc1nc2c[c]c(-c3ccccc3)cc2[nH]1 + [H]; 113.1
vinyl: C=Cc1ccc2nc(C#N)[nH]c2c1; C=Cc1[c]cc2nc(C#N)[nH]c2c1 + [H]; 112.7
carboxy: N#Cc1nc2ccc(C(=O)O)cc2[nH]1; N#Cc1nc2c[c]c(C(=O)O)cc2[nH]1 + [H]; 114.5
acetoxy: CC(=O)Oc1ccc2nc(C#N)[nH]c2c1; CC(=O)Oc1[c]cc2nc(C#N)[nH]c2c1 + [H]; 114.7
mercapto: N#Cc1nc2ccc(S)cc2[nH]1; N#Cc1nc2c[c]c(S)cc2[nH]1 + [H]; 113.4
dimethylamino: CN(C)c1ccc2nc(C#N)[nH]c2c1; CN(C)c1[c]cc2nc(C#N)[nH]c2c1 + [H]; 111.4
hydroxy: N#Cc1nc2ccc(O)cc2[nH]1; N#Cc1nc2c[c]c(O)cc2[nH]1 + [H]; 113.8
H: N#Cc1nc2ccccc2[nH]1; N#Cc1nc2c[c]ccc2[nH]1 + [H]; 113.4
isopropyl: CC(C)c1ccc2nc(C#N)[nH]c2c1; CC(C)c1[c]cc2nc(C#N)[nH]c2c1 + [H]; 112.6
acetamido: CC(=O)Nc1ccc2nc(C#N)[nH]c2c1; CC(=O)Nc1[c]cc2nc(C#N)[nH]c2c1 + [H]; 113.5
tert-butyl: CC(C)(C)c1ccc2nc(C#N)[nH]c2c1; CC(C)(C)c1[c]cc2nc(C#N)[nH]c2c1 + [H]; 111.9